Relaxed molecules, calculated positions (Å). Atoms in the order of the SMILES, hydrogens last

C1: at (-1.374, -3.272, 1.537)
C2: at (-0.549, -2.548, 0.783)
C3: at (0.854, -2.292, 1.147)
N4: at (1.819, -2.184, 0.038)
C5: at (1.528, -0.992, 0.832)
C6: at (0.824, 0.131, 0.159)
C7: at (0.449, 1.248, 0.903)
C8: at (-0.220, 2.308, 0.301)
C9: at (-0.531, 2.281, -1.057)
C10: at (-1.268, 3.417, -1.709)
C11: at (-0.147, 1.162, -1.796)
C12: at (0.522, 0.100, -1.201)
H13: at (-1.039, -3.725, 2.461)
H14: at (-2.404, -3.430, 1.251)
H15: at (-0.896, -2.103, -0.140)
H16: at (1.192, -2.787, 2.050)
H17: at (2.709, -2.581, 0.310)
H18: at (2.275, -0.685, 1.555)
H19: at (0.682, 1.290, 1.960)
H20: at (-0.500, 3.169, 0.894)
H21: at (-0.785, 3.714, -2.640)
H22: at (-1.307, 4.286, -1.055)
H23: at (-2.292, 3.131, -1.948)
H24: at (-0.369, 1.124, -2.855)
H25: at (0.825, -0.760, -1.782)

Bonds of each atom but hydrogen, with their lengths:
C1: C2 1.332, H13 1.082, H14 1.081
C2: C1 1.332, C3 1.472, H15 1.082
C3: C2 1.472, N4 1.474, C5 1.498, H16 1.084
N4: C3 1.474, C5 1.461, H17 1.012
C5: C3 1.498, N4 1.461, C6 1.486, H18 1.084
C6: C5 1.486, C7 1.394, C12 1.393
C7: C6 1.394, C8 1.391, H19 1.083
C8: C7 1.391, C9 1.393, H20 1.082
C9: C8 1.393, C10 1.503, C11 1.395
C10: C9 1.503, H21 1.090, H22 1.088, H23 1.090
C11: C9 1.395, C12 1.389, H24 1.083
C12: C6 1.393, C11 1.389, H25 1.081

Double bond: C1=C2
Aromatic bonds: C6:C7, C6:C12, C7:C8, C8:C9, C9:C11, C11:C12

SMILES: C=C[C@H]1N[C@H]1c1ccc(C)cc1

---

N1: at (-1.913, -2.944, -0.888)
C2: at (-1.243, -2.035, -0.624)
C3: at (-0.461, -0.890, -0.290)
C4: at (0.872, -0.813, -0.389)
C5: at (1.366, 0.557, -0.026)
C6: at (0.147, 1.198, 0.664)
C7: at (-1.077, 0.415, 0.156)
H8: at (1.507, -1.617, -0.732)
H9: at (2.245, 0.529, 0.618)
H10: at (1.653, 1.097, -0.932)
H11: at (0.233, 1.060, 1.741)
H12: at (0.067, 2.265, 0.471)
H13: at (-1.559, 0.904, -0.693)
H14: at (-1.836, 0.272, 0.923)

Bonds of each atom but hydrogen, with their lengths:
N1: C2 1.160
C2: N1 1.160, C3 1.426
C3: C2 1.426, C4 1.339, C7 1.510
C4: C3 1.339, C5 1.501, H8 1.080
C5: C4 1.501, C6 1.540, H9 1.090, H10 1.093
C6: C5 1.540, C7 1.539, H11 1.089, H12 1.087
C7: C3 1.510, C6 1.539, H13 1.092, H14 1.088

Double bond: C3=C4
Triple bond: N1#C2

SMILES: N#CC1=CCCC1